# Bond lengths and angles, calculated (gas phase, atoms numbered as in the SMILES, hydrogens last)

## C#CCc1cccc(OC(C)=O)c1

bond	length (Å)
C1#C2	1.205
C2-C3	1.459
C3-C4	1.515
C4:C5	1.395
C5:C6	1.388
C6:C7	1.391
C7:C8	1.383
C8-O9	1.393
O9-C10	1.363
C10-C11	1.498
C10=O12	1.198
C8:C13	1.386
C13:C4	1.390
C1-H14	1.061
C3-H15	1.091
C3-H16	1.092
C5-H17	1.082
C6-H18	1.080
C7-H19	1.080
C11-H20	1.084
C11-H21	1.087
C11-H22	1.089
C13-H23	1.081

angle	value (degrees)
C1-C2-C3	179.8
C2-C3-C4	114.8
C3-C4-C5	118.7
C3-C4-C13	122.1
C5-C4-C13	119.2
C4-C5-C6	120.6
C5-C6-C7	120.4
C6-C7-C8	118.4
C7-C8-O9	120.5
C7-C8-C13	122.0
O9-C8-C13	117.4
C8-O9-C10	117.2
O9-C10-C11	109.9
O9-C10-O12	123.8

## C#Cc1cccc(-c2ccc(Cl)cc2)c1

bond	length (Å)
C1#C2	1.207
C2-C3	1.431
C3:C4	1.398
C4:C5	1.388
C5:C6	1.389
C6:C7	1.398
C7-C8	1.478
C8:C9	1.397
C9:C10	1.389
C10:C11	1.388
C11-Cl12	1.731
C11:C13	1.388
C13:C14	1.389
C7:C15	1.395
C15:C3	1.397
C14:C8	1.397
C1-H16	1.061
C4-H17	1.080
C5-H18	1.081
C6-H19	1.081
C9-H20	1.081
C10-H21	1.080
C13-H22	1.080
C14-H23	1.081
C15-H24	1.081

angle	value (degrees)
C1-C2-C3	180.0
C2-C3-C4	120.3
C2-C3-C15	120.0
C4-C3-C15	119.6
C3-C4-C5	119.7
C4-C5-C6	120.4
C5-C6-C7	120.6
C6-C7-C8	120.7
C6-C7-C15	118.8
C8-C7-C15	120.5
C7-C8-C9	120.9
C7-C8-C14	120.7
C9-C8-C14	118.4
C8-C9-C10	121.1

## C#Cc1cccc(-c2ccc(F)cc2)c1

bond	length (Å)
C1#C2	1.207
C2-C3	1.431
C3:C4	1.398
C4:C5	1.388
C5:C6	1.390
C6:C7	1.398
C7-C8	1.479
C8:C9	1.397
C9:C10	1.389
C10:C11	1.383
C11-F12	1.343
C11:C13	1.383
C13:C14	1.389
C7:C15	1.394
C15:C3	1.397
C14:C8	1.397
C1-H16	1.061
C4-H17	1.080
C5-H18	1.081
C6-H19	1.081
C9-H20	1.081
C10-H21	1.080
C13-H22	1.080
C14-H23	1.081
C15-H24	1.081

angle	value (degrees)
C1-C2-C3	180.0
C2-C3-C4	120.3
C2-C3-C15	120.0
C4-C3-C15	119.6
C3-C4-C5	119.7
C4-C5-C6	120.4
C5-C6-C7	120.6
C6-C7-C8	120.8
C6-C7-C15	118.7
C8-C7-C15	120.4
C7-C8-C9	120.8
C7-C8-C14	120.7
C9-C8-C14	118.5
C8-C9-C10	121.1

## C#Cc1cccc(-c2ccc(N)cc2)c1

bond	length (Å)
C1#C2	1.207
C2-C3	1.431
C3:C4	1.398
C4:C5	1.388
C5:C6	1.389
C6:C7	1.398
C7-C8	1.477
C8:C9	1.397
C9:C10	1.387
C10:C11	1.396
C11-N12	1.396
C11:C13	1.396
C13:C14	1.387
C7:C15	1.395
C15:C3	1.397
C14:C8	1.397
C1-H16	1.061
C4-H17	1.080
C5-H18	1.081
C6-H19	1.081
C9-H20	1.082
C10-H21	1.082
N12-H22	1.006
N12-H23	1.006
C13-H24	1.082
C14-H25	1.082
C15-H26	1.081

angle	value (degrees)
C1-C2-C3	179.9
C2-C3-C4	120.4
C2-C3-C15	120.0
C4-C3-C15	119.7
C3-C4-C5	119.6
C4-C5-C6	120.5
C5-C6-C7	120.8
C6-C7-C8	120.9
C6-C7-C15	118.5
C8-C7-C15	120.6
C7-C8-C9	121.2
C7-C8-C14	121.1
C9-C8-C14	117.7
C8-C9-C10	121.3

## C#Cc1cccc(-c2ccccc2)c1

bond	length (Å)
C1#C2	1.207
C2-C3	1.431
C3:C4	1.398
C4:C5	1.388
C5:C6	1.390
C6:C7	1.398
C7-C8	1.479
C8:C9	1.397
C9:C10	1.389
C10:C11	1.391
C11:C12	1.391
C12:C13	1.389
C7:C14	1.395
C14:C3	1.397
C13:C8	1.397
C1-H15	1.061
C4-H16	1.080
C5-H17	1.081
C6-H18	1.081
C9-H19	1.082
C10-H20	1.081
C11-H21	1.081
C12-H22	1.081
C13-H23	1.082
C14-H24	1.081

angle	value (degrees)
C1-C2-C3	179.9
C2-C3-C4	120.4
C2-C3-C14	120.0
C4-C3-C14	119.6
C3-C4-C5	119.7
C4-C5-C6	120.4
C5-C6-C7	120.7
C6-C7-C8	120.8
C6-C7-C14	118.7
C8-C7-C14	120.5
C7-C8-C9	120.8
C7-C8-C13	120.6
C9-C8-C13	118.6
C8-C9-C10	120.7